**Tautomers, computed (isolated molecules, 298.15 K, ±2 kJ/mol)**

tautomer A,tautomer B,ΔH (A to B) (kJ/mol),ΔG (A to B) (kJ/mol),B at equilibrium (%)
COC(O)=CC(O)COC(C)=O,COC(=O)CC(O)COC(C)=O,-104,-102,>99
C=C(O)OCC(O)CC(=O)OC,COC(=O)CC(O)COC(C)=O,-115,-115,>99
C=C(O)OCC(O)C=C(O)OC,COC(=O)CC(O)COC(C)=O,-219,-217,>99
OC(C=CCF)=CBr,O=C(C=CCF)CBr,-36,-37,>99